## Calculated vibrations of CC[C@H](O)C(=O)OCO, C5H10O4 (gas phase, harmonic)

Harmonic vibrations (cm^-1): 56, 65, 122, 151, 190, 232, 240, 317, 340, 390, 420, 517, 544, 583, 678, 777, 816, 875, 922, 974, 1020, 1075, 1094, 1112, 1138, 1180, 1256, 1284, 1310, 1314, 1348, 1383, 1419, 1422, 1452, 1469, 1491, 1512, 1515, 1523, 1764, 3026, 3041, 3061, 3079, 3101, 3119, 3132, 3183, 3761, 3801
Zero-point energy: 416.3 kJ/mol
Entropy at 298.15 K (vibrations below 60 cm^-1 counted as 60): 410.0 J/(mol K)
Rotational constants (GHz): 2.625, 1.100, 0.970